Computed conformers (gas phase, atoms numbered as in the SMILES, hydrogens last, ±0.4 kJ/mol)

**CO[C@@](O)(C[S@@](C)=O)C(C)(C)C**

conformer: shape | energy above the lowest (kJ/mol)
1: C1-O2-C3-O4 11°; O2-C3-O4-H16 74°; O2-C3-C5-S6 -53°; C3-C5-S6-C7 -163°; O2-C3-C9-C10 -57°; hydrogen bond O4-H···O8 1.82 Å | 0.0
2: C1-O2-C3-O4 45°; O2-C3-O4-H16 68°; O2-C3-C5-S6 -50°; C3-C5-S6-C7 -163°; O2-C3-C9-C10 79°; hydrogen bond O4-H···O8 1.83 Å | 2.7
3: C1-O2-C3-O4 -50°; O2-C3-O4-H16 80°; O2-C3-C5-S6 -113°; C3-C5-S6-C7 -75°; O2-C3-C9-C10 180°; hydrogen bond O4-H···O8 1.81 Å | 6.9
4: C1-O2-C3-O4 11°; O2-C3-O4-H16 61°; O2-C3-C5-S6 -86°; C3-C5-S6-C7 -92°; O2-C3-C9-C10 -62°; hydrogen bond O4-H···O8 1.80 Å | 11.7
5: C1-O2-C3-O4 51°; O2-C3-O4-H16 63°; O2-C3-C5-S6 -56°; C3-C5-S6-C7 97°; O2-C3-C9-C10 -162° | 22.1

**CO[C@@](O)(C[S@](C)=O)C(C)(C)C**

1: C1-O2-C3-O4 10°; O2-C3-O4-H16 71°; O2-C3-C5-S6 -65°; C3-C5-S6-C7 84°; O2-C3-C9-C10 61°; hydrogen bond O4-H···O8 1.78 Å | 0.0
2: C1-O2-C3-O4 36°; O2-C3-O4-H16 68°; O2-C3-C5-S6 -64°; C3-C5-S6-C7 82°; O2-C3-C9-C10 -170°; hydrogen bond O4-H···O8 1.77 Å | 4.8
3: C1-O2-C3-O4 -41°; O2-C3-O4-H16 95°; O2-C3-C5-S6 -146°; C3-C5-S6-C7 176°; O2-C3-C9-C10 -51°; hydrogen bond O4-H···O8 1.90 Å | 6.0
4: C1-O2-C3-O4 -48°; O2-C3-O4-H16 164°; O2-C3-C5-S6 -133°; C3-C5-S6-C7 77°; O2-C3-C9-C10 63°; hydrogen bond O4-H···O8 1.79 Å | 11.3
5: C1-O2-C3-O4 -59°; O2-C3-O4-H16 -66°; O2-C3-C5-S6 52°; C3-C5-S6-C7 -158°; O2-C3-C9-C10 70° | 18.3